Geometry (computed, gas phase, Å, at the energy minimum):

C=C[C@H](Br)S/C=C\B(O)O, C5H8BBrO2S:

Rotational constants (GHz): 1.540, 0.369, 0.332

18
C5H8BBrO2S
C 1.8357 0.4556 0.7095
C -0.8800 -1.1495 0.5749
H 2.7206 2.3562 0.9252
H 1.8168 -0.4846 0.1727
H 3.4023 1.2872 -0.4202
C 2.6986 1.4174 0.3881
Br 1.2427 -0.6712 3.2357
S -0.8703 0.4778 1.2482
H -0.5051 -1.9056 1.2557
H 0.9125 1.5895 2.2709
H -1.4306 -2.5237 -0.8475
O -1.8061 0.8565 -1.7289
H -1.3728 1.1818 -0.9321
C 0.8393 0.6130 1.8001
O -2.5027 -1.0943 -2.8194
C -1.3958 -1.4622 -0.6226
H -2.7844 -0.4455 -3.4682
B -1.9207 -0.4985 -1.7421

C=C[C@H](Br)S/C=C/C, C6H9BrS:

Rotational constants (GHz): 1.459, 0.661, 0.561

17
C6H9BrS
C 0.1795 -0.3675 -1.1859
H 0.4023 0.6001 -1.6226
H -2.9448 -0.4563 -1.9637
C -1.9683 -0.5239 -2.4438
C 0.5686 0.6721 1.7683
C 1.7521 0.2714 0.9651
H -0.3028 0.9915 1.2111
H -1.7002 0.4591 -2.8261
C 0.5595 0.6265 3.0994
H -2.0739 -1.2035 -3.2899
H 1.4310 0.3097 3.6567
S 1.4403 -1.0696 -0.1889
C -0.9413 -1.0285 -1.4826
Br 2.4698 1.8757 0.0594
H 2.5667 -0.0693 1.5979
H -1.1194 -1.9912 -1.0166
H -0.3192 0.9039 3.6621

C=C[C@H](Br)S/C=C/C(C)(C)C, C9H15BrS:

Rotational constants (GHz): 1.156, 0.303, 0.266

26
C9H15BrS
H -2.2347 -1.7735 -0.5694
H -2.0638 1.9147 0.0756
S 2.0932 -0.7534 0.0736
H -3.2347 1.7707 -1.2422
H 3.7964 1.3640 3.0597
H 5.4007 0.4464 3.0055
C 2.2939 -0.5364 1.8434
H -1.6098 -1.1201 -2.9478
Br 1.3959 -1.9625 2.8822
C 4.3451 0.4746 2.7804
H 1.8055 0.3749 2.1738
C -1.9270 -0.1011 -2.7268
H -3.5876 -0.6434 -0.6328
H 0.3847 0.8214 -1.5363
C 3.7412 -0.5499 2.1817
C -0.2415 0.1514 -0.9530
H -0.2113 -1.3478 0.5526
C -1.7169 0.2254 -1.2453
H 4.2885 -1.4424 1.9048
C -2.1823 1.6600 -0.9775
H -1.6070 2.3744 -1.5678
H -2.4071 -0.5262 0.6724
C 0.3451 -0.6575 -0.0680
C -2.5290 -0.7393 -0.3899
H -1.3559 0.5787 -3.3604
H -2.9815 -0.0032 -2.9885

C=C[C@H](Br)S/C=C/C(C)=O, C7H9BrOS:

Rotational constants (GHz): 1.979, 0.297, 0.264

19
C7H9BrOS
H 1.1354 4.0680 0.6556
S -1.3878 -0.1290 -1.5366
H -0.3349 -2.9727 -1.6226
C -1.9087 -1.7014 -0.7913
H 2.5066 3.3719 -0.1910
C 1.2636 1.9352 0.7846
H -0.0637 -0.2873 0.4957
Br -3.3180 -2.3704 -1.9582
C 1.9033 3.2962 0.7146
O 1.4980 1.1615 1.6933
H 0.1620 2.3240 -1.0986
H 0.4236 -3.8776 0.5337
H 2.5272 3.4569 1.5876
C -0.2804 0.4023 -0.3137
C -0.3971 -3.1782 0.4786
H -0.8704 -2.8880 1.4073
C -0.8094 -2.6912 -0.6912
C 0.3316 1.5949 -0.3166
H -2.3810 -1.5151 0.1689